Reaction thermochemistry, calculated (gas phase, 298.15 K, ±0.6 kcal/mol)

reaction	type	ΔH (kcal/mol)
OC1CCN(F)CC1 + ClCl → OC1(Cl)CCN(F)CC1 + Cl	chlorination of a saturated carbon	-35.6